Computed geometry (isolated molecules, Å, at the energy minimum)

26
C10H13NO2
H 2.5256 -0.5625 -1.4913
H -0.9427 2.4512 -0.2336
C 1.7362 0.8540 -0.1339
O 1.7811 1.8070 -0.8685
C -0.1121 -0.9916 -1.9344
H 0.5858 -2.1701 1.1595
H -1.1162 0.8904 0.1814
C -1.9487 -2.3035 -1.0888
H -1.6687 -3.1384 0.8690
H -0.8891 1.3100 2.4530
H -0.9499 3.0395 2.1644
C -0.6012 2.0912 1.7494
H 0.3228 -0.3799 -2.7143
O 1.4173 0.9027 1.1709
H -2.9377 -2.7203 -1.2141
H 1.2479 2.9559 1.0142
C 0.6086 -1.2232 -0.7630
C 1.9587 -0.5756 -0.5642
N -1.2883 1.8381 0.4934
C 0.9145 2.1541 1.6694
H 1.3529 2.2799 2.6576
C -1.2357 -2.5377 0.0817
C 0.0357 -1.9972 0.2441
H 2.5208 -1.1030 0.2036
C -1.3840 -1.5292 -2.0970
H -1.9338 -1.3419 -3.0084
SMILES: NCCOC(=O)Cc1ccccc1

23
C6H14N2O
C 0.7853 -1.6103 1.9056
H -1.2225 -0.0992 -2.0943
H -1.0463 -0.9949 0.1120
C -0.5861 -0.1153 0.5919
H 1.7490 1.5891 -0.6269
H 1.3341 -1.4194 -0.6726
H 1.2239 0.5840 -1.9721
N -2.6833 1.0289 -1.1439
H -0.0172 -1.5346 2.6448
C -0.3363 0.9633 -0.4673
O 2.0409 -1.7675 2.5203
C -1.3113 0.8842 -1.6262
H -3.3420 0.9117 -1.9013
H -1.0302 1.6272 -2.3823
H -1.2427 0.2054 1.3975
H 2.2322 -0.9341 2.9585
C 1.5677 -0.5005 -0.1101
H 0.6329 -2.5225 1.3130
H -2.8243 1.9630 -0.7809
N 0.7486 -0.4232 1.0949
C 1.1322 0.7343 -0.8962
H -0.4304 1.9467 -0.0015
H 2.6260 -0.5164 0.1370
SMILES: NC[C@@H]1CCN(CO)C1